**Conformers of C=Cc1c(F)cccc1C(N)=O (computed, gas phase, atoms numbered as in the SMILES, hydrogens last, machine-learned potential, ±0.1 kcal/mol)**

conformer,shape,relative energy (kcal/mol)
1,C1-C2-C3-C4 42°; C8-C9-C10-N11 -143°; C9-C10-N11-H19 3°,0.00
2,C1-C2-C3-C4 -23°; C8-C9-C10-N11 49°; C9-C10-N11-H19 176°,0.18
3,C1-C2-C3-C4 -16°; C8-C9-C10-N11 -47°; C9-C10-N11-H19 -17°,0.35
4,C1-C2-C3-C4 142°; C8-C9-C10-N11 -59°; C9-C10-N11-H19 -11°,1.61